Effects of one substituent (computed, gas phase)

Length of the C#N bond:

substituent: molecule, length of the C#N bond (Å)
dihydroxyboryl: N#CC(N)(N)CB(O)O, 1.157
allyl: C=CCCC(N)(N)C#N, 1.157
H: CC(N)(N)C#N, 1.157
ethyl: CCCC(N)(N)C#N, 1.157
silyl: N#CC(N)(N)C[SiH3], 1.157
tert-butyl: CC(C)(C)CC(N)(N)C#N, 1.157

Length of the C:C bond:

substituent: molecule, length of the C:C bond (Å)
acetamido: CC(=O)Nc1csc(NC(C)=O)n1, 1.361
fluoro: CC(=O)Nc1csc(F)n1, 1.362
methyl: CC(=O)Nc1csc(C)n1, 1.363
ethyl: CCc1nc(NC(C)=O)cs1, 1.364
chloro: CC(=O)Nc1csc(Cl)n1, 1.364
phenyl: CC(=O)Nc1csc(-c2ccccc2)n1, 1.366
carbamoyl: CC(=O)Nc1csc(C(N)=O)n1, 1.371
acetyl: CC(=O)Nc1csc(C(C)=O)n1, 1.372

Length of the N:O bond:

substituent: molecule, length of the N:O bond (Å)
cyano: N#Cc1cc([SiH3])no1, 1.389
silyl: [SiH3]c1cc([SiH3])on1, 1.394
H: [SiH3]c1ccon1, 1.395
4-aminophenyl: Nc1ccc(-c2cc([SiH3])no2)cc1, 1.397
isopropyl: CC(C)c1cc([SiH3])no1, 1.398
methylsulfonyl: CS(=O)(=O)c1cc([SiH3])no1, 1.399
benzyl: [SiH3]c1cc(Cc2ccccc2)on1, 1.399
mercapto: [SiH3]c1cc(S)on1, 1.408